Computed conformers (gas phase, atoms numbered as in the SMILES, hydrogens last, from a machine-learned potential, ±0.1 kcal/mol)

C[S@](=O)C[C@H](CN)[S@](C)=O

conformer: shape | relative energy (kcal/mol)
1: C1-S2-C4-C5 165°; S2-C4-C5-C6 -164°; C4-C5-C6-N7 -45°; C5-C6-N7-H19 -71°; C4-C5-S8-C9 -158°; hydrogen bond N7-H···O10 2.17 Å | 0.00
2: C1-S2-C4-C5 -175°; S2-C4-C5-C6 -86°; C4-C5-C6-N7 81°; C5-C6-N7-H19 -54°; C4-C5-S8-C9 69°; hydrogen bond N7-H···O3 2.07 Å | 0.09
3: C1-S2-C4-C5 64°; S2-C4-C5-C6 -115°; C4-C5-C6-N7 -57°; C5-C6-N7-H19 166°; C4-C5-S8-C9 -86° | 0.14
4: C1-S2-C4-C5 60°; S2-C4-C5-C6 -113°; C4-C5-C6-N7 157°; C5-C6-N7-H19 -178°; C4-C5-S8-C9 -83°; hydrogen bond N7-H···O10 2.16 Å | 0.30
5: C1-S2-C4-C5 169°; S2-C4-C5-C6 -168°; C4-C5-C6-N7 180°; C5-C6-N7-H19 83°; C4-C5-S8-C9 -142°; hydrogen bond N7-H···O10 2.26 Å | 0.51

C[S@](=O)C[C@@H](CN)[S@](C)=O

1: C1-S2-C4-C5 175°; S2-C4-C5-C6 63°; C4-C5-C6-N7 46°; C5-C6-N7-H19 62°; C4-C5-S8-C9 58°; hydrogen bond N7-H···O10 2.29 Å | 0.00
2: C1-S2-C4-C5 -178°; S2-C4-C5-C6 -65°; C4-C5-C6-N7 87°; C5-C6-N7-H19 -78°; C4-C5-S8-C9 172°; hydrogen bond N7-H···O3 2.07 Å | 0.73
3: C1-S2-C4-C5 78°; S2-C4-C5-C6 107°; C4-C5-C6-N7 -55°; C5-C6-N7-H19 81°; C4-C5-S8-C9 165°; hydrogen bond N7-H···O3 2.26 Å | 1.03
4: C1-S2-C4-C5 177°; S2-C4-C5-C6 81°; C4-C5-C6-N7 -172°; C5-C6-N7-H19 168°; C4-C5-S8-C9 78° | 1.23
5: C1-S2-C4-C5 165°; S2-C4-C5-C6 66°; C4-C5-C6-N7 53°; C5-C6-N7-H19 -167°; C4-C5-S8-C9 152° | 1.54

C[S@@](=O)C[C@H](CN)[S@](C)=O

1: C1-S2-C4-C5 -76°; S2-C4-C5-C6 -101°; C4-C5-C6-N7 -172°; C5-C6-N7-H19 -62°; C4-C5-S8-C9 74° | 0.00
2: C1-S2-C4-C5 -69°; S2-C4-C5-C6 -103°; C4-C5-C6-N7 82°; C5-C6-N7-H19 -42°; C4-C5-S8-C9 68°; hydrogen bond N7-H···O3 2.20 Å | 0.34
3: C1-S2-C4-C5 174°; S2-C4-C5-C6 41°; C4-C5-C6-N7 63°; C5-C6-N7-H19 160°; C4-C5-S8-C9 81°; hydrogen bond N7-H···O3 2.17 Å | 0.65
4: C1-S2-C4-C5 -109°; S2-C4-C5-C6 -168°; C4-C5-C6-N7 177°; C5-C6-N7-H19 -162°; C4-C5-S8-C9 -138°; hydrogen bond N7-H···O10 2.22 Å | 0.75
5: C1-S2-C4-C5 -164°; S2-C4-C5-C6 -66°; C4-C5-C6-N7 145°; C5-C6-N7-H19 175°; C4-C5-S8-C9 -174° | 1.09

C[S@](=O)C[C@H](CN)c1ccncc1

1: C1-S2-C4-C5 -174°; S2-C4-C5-C6 -59°; C4-C5-C6-N7 -46°; C5-C6-N7-H22 -156°; C4-C5-C8-C9 67°; hydrogen bond N7-H···O3 2.15 Å | 0.00
2: C1-S2-C4-C5 166°; S2-C4-C5-C6 -170°; C4-C5-C6-N7 61°; C5-C6-N7-H22 67°; C4-C5-C8-C9 -110° | 0.85
3: C1-S2-C4-C5 169°; S2-C4-C5-C6 -173°; C4-C5-C6-N7 175°; C5-C6-N7-H22 66°; C4-C5-C8-C9 -114° | 1.23
4: C1-S2-C4-C5 175°; S2-C4-C5-C6 -84°; C4-C5-C6-N7 -64°; C5-C6-N7-H22 161°; C4-C5-C8-C9 39° | 1.29
5: C1-S2-C4-C5 170°; S2-C4-C5-C6 -170°; C4-C5-C6-N7 64°; C5-C6-N7-H22 54°; C4-C5-C8-C9 -112° | 1.90